**Enthalpies of isomers, computed (gas phase, 298.15 K)**

C11H22N2 (±1 kJ/mol)

isomer: relative enthalpy (kJ/mol)
CN(C)[C@@H]1CC[C@H]2CCCNC[C@H]21: 0
CN(C)[C@@H]1CC[C@@H]2CCCNC[C@@H]21: 7
CN(C)[C@@H]1CC[C@@H]2CCCNC[C@H]21: 8
CN(C)[C@@H]1CC[C@H]2CCCNC[C@@H]21: 13

C14H21N5S (±1.3 kJ/mol)

CC[C@@H]1CS[C@@H](/C=N/c2cncnc2)[C@@H]2CNCN[C@H]12: 0
CC[C@@H]1CS[C@@H](/C=N\c2cncnc2)[C@@H]2CNCN[C@@H]12: 10
CC[C@@H]1CS[C@@H](/C=N/c2cncnc2)[C@H]2CNCN[C@@H]12: 13
CC[C@@H]1CS[C@@H](/C=N\c2cncnc2)[C@H]2CNCN[C@H]12: 16

C5H11NO (±0.7 kJ/mol)

CC(C)C/C=N/O: 0
CC(C)C/C=N\O: 2

C8H7ClO (±0.8 kJ/mol)

O/C=C\c1ccc(Cl)cc1: 0
O/C=C/c1ccc(Cl)cc1: 2

C9H9NO (±0.9 kJ/mol)

C#C/C=C/C=C/C=C/C(N)=O: 0
C#C/C=C/C=C/C=C\C(N)=O: 6
C#C/C=C/C=C\C=C\C(N)=O: 7
C#C/C=C/C=C\C=C/C(N)=O: 15

C7H11BN2O2 (±2 kJ/mol)

OB(O)c1n[nH]c2c1CCCC2: 0
CN(C)c1ncccc1B(O)O: 19
OB(O)c1cc(C2CCC2)n[nH]1: 100
C=C[C@@H](CC#N)N/C=C\B(O)O: 128